**Heats of reaction (calculated, isolated molecules, 298.15 K, ±0.02 eV)**

{"reaction": "CSC=CC(=O)O + O -> CSC(O)CC(=O)O", "type": "addition of water to the C=C bond", "heat_of_reaction_ev": -0.403}
{"reaction": "CSC=CC(=O)O + C -> CC=CSC + O=CO", "type": "exchange of groups with methane", "heat_of_reaction_ev": 0.489}
{"reaction": "CSC=CC(=O)O + Cl -> CSCC(Cl)C(=O)O", "type": "addition of hydrogen chloride to the C=C bond", "heat_of_reaction_ev": -0.332}
{"reaction": "CSC=CC(=O)O + OO -> CS(=O)C=CC(=O)O + O", "type": "oxidation of the sulfur atom with hydrogen peroxide", "heat_of_reaction_ev": -2.076}
{"reaction": "CC(F)S + ClCl -> FC(S)CCl + Cl", "type": "chlorination of a saturated carbon", "heat_of_reaction_ev": -1.114}
{"reaction": "CC(F)S + C -> CC + FCS", "type": "exchange of groups with methane", "heat_of_reaction_ev": 0.320}
{"reaction": "CC(F)S + ClCl -> CC(F)(S)Cl + Cl", "type": "chlorination of a saturated carbon", "heat_of_reaction_ev": -1.243}
{"reaction": "C#CC=CC=Cc1ccco1 + C -> C#C + CC=CC=Cc1ccco1", "type": "exchange of groups with methane", "heat_of_reaction_ev": 0.390}
{"reaction": "C#CC=CC=Cc1ccco1 + ClCl -> C#CC=CC=Cc1cc(Cl)co1 + Cl", "type": "chlorination of the aromatic ring", "heat_of_reaction_ev": -1.122}
{"reaction": "C#CC=CC=Cc1ccco1 + Cl -> C#CC(Cl)CC=Cc1ccco1", "type": "addition of hydrogen chloride to the C=C bond", "heat_of_reaction_ev": -0.151}
{"reaction": "C#CC=CC=Cc1ccco1 + Br -> C#CCC(Br)C=Cc1ccco1", "type": "addition of hydrogen bromide to the C=C bond", "heat_of_reaction_ev": -0.392}